# Bond lengths and angles, computed (isolated molecules, atoms numbered as in the SMILES, hydrogens last)

## COC(=O)C[C@@H](N)CC(F)(F)F

bond    length (Å)
C1-O2   1.433
O2-C3   1.339
C3=O4   1.206
C3-C5   1.506
C5-C6   1.521
C6-N7   1.460
C6-C8   1.525
C8-C9   1.504
C9-F10  1.338
C9-F11  1.343
C9-F12  1.339

angle       value (degrees)
C1-O2-C3    114.5
O2-C3-O4    123.4
O2-C3-C5    111.0
O4-C3-C5    125.6
C3-C5-C6    112.9
C5-C6-N7    108.7
C5-C6-C8    108.4
N7-C6-C8    110.0
C6-C8-C9    114.5
C8-C9-F10   111.0
C8-C9-F11   112.9
C8-C9-F12   111.9
F10-C9-F11  106.8
F10-C9-F12  107.1

## COC(=O)C[C@@H](N)CC(N)=O

bond    length (Å)
C1-O2   1.433
O2-C3   1.337
C3=O4   1.208
C3-C5   1.504
C5-C6   1.522
C6-N7   1.468
C6-C8   1.530
C8-C9   1.521
C9-N10  1.356
C9=O11  1.218

angle       value (degrees)
C1-O2-C3    114.7
O2-C3-O4    123.2
O2-C3-C5    111.2
O4-C3-C5    125.6
C3-C5-C6    113.3
C5-C6-N7    109.9
C5-C6-C8    110.5
N7-C6-C8    110.3
C6-C8-C9    116.0
C8-C9-N10   115.3
C8-C9-O11   121.5
N10-C9-O11  123.2

## COC(=O)C[C@@H](N)CCc1ccccc1

bond     length (Å)
C1-O2    1.432
O2-C3    1.342
C3=O4    1.207
C3-C5    1.505
C5-C6    1.519
C6-N7    1.463
C6-C8    1.523
C8-C9    1.532
C9-C10   1.505
C10:C11  1.393
C11:C12  1.392
C12:C13  1.389
C13:C14  1.392
C14:C15  1.389
C15:C10  1.396

angle        value (degrees)
C1-O2-C3     114.5
O2-C3-O4     123.0
O2-C3-C5     111.1
O4-C3-C5     125.9
C3-C5-C6     113.5
C5-C6-N7     108.7
C5-C6-C8     109.3
N7-C6-C8     110.0
C6-C8-C9     114.3
C8-C9-C10    112.7
C9-C10-C11   121.4
C9-C10-C15   120.2
C11-C10-C15  118.4
C10-C11-C12  121.0

## COC(=O)C[C@@H](N)CCl

bond    length (Å)
C1-O2   1.433
O2-C3   1.340
C3=O4   1.206
C3-C5   1.506
C5-C6   1.521
C6-N7   1.456
C6-C8   1.514
C8-Cl9  1.788

angle      value (degrees)
C1-O2-C3   114.6
O2-C3-O4   123.4
O2-C3-C5   111.0
O4-C3-C5   125.6
C3-C5-C6   112.6
C5-C6-N7   109.3
C5-C6-C8   108.1
N7-C6-C8   109.3
C6-C8-Cl9  111.3

## COC(=O)C[C@@H](N)CNC(C)=O

bond     length (Å)
C1-O2    1.433
O2-C3    1.340
C3=O4    1.207
C3-C5    1.506
C5-C6    1.523
C6-N7    1.462
C6-C8    1.520
C8-N9    1.441
N9-C10   1.355
C10-C11  1.509
C10=O12  1.221

angle        value (degrees)
C1-O2-C3     114.6
O2-C3-O4     123.4
O2-C3-C5     111.2
O4-C3-C5     125.4
C3-C5-C6     112.7
C5-C6-N7     114.5
C5-C6-C8     109.9
N7-C6-C8     108.7
C6-C8-N9     109.6
C8-N9-C10    122.2
N9-C10-C11   115.4
N9-C10-O12   122.5
C11-C10-O12  122.0